**Computed bonds broken and formed (gas phase, 298.15 K, bond dissociation enthalpies in kJ/mol, machine-learned potential, ±2 kJ/mol)**

N#Cc1cccc([N+](=O)[O-])c1 + chloromethane (CCl) → nitromethane (C[N+](=O)[O-]) + N#Cc1cccc(Cl)c1: ΔH -7 kJ/mol
  broken: N-C in N#Cc1cccc([N+](=O)[O-])c1 299, C-Cl in chloromethane (CCl) 350
  formed: N-C in nitromethane (C[N+](=O)[O-]) 253, C-Cl in N#Cc1cccc(Cl)c1 403

O=[N+]([O-])CS(=O)(=O)NCCc1ccccc1 + hydrogen ([H][H]) → benzene (c1ccccc1) + CCNS(=O)(=O)C[N+](=O)[O-]: ΔH -20 kJ/mol
  broken: C-C in O=[N+]([O-])CS(=O)(=O)NCCc1ccccc1 444, H-H in hydrogen ([H][H]) 435
  formed: C-H in benzene (c1ccccc1) 471, C-H in CCNS(=O)(=O)C[N+](=O)[O-] 428